Geometry (computed, isolated molecules, Å, at the energy minimum)

**C=C[C@@H](C=O)S/C=C/COC, C8H12O2S**

23
C=C[C@@H](C=O)S/C=C/COC
O -1.096 -1.465 -2.421
H -0.710 2.744 -0.650
H 0.645 -3.986 0.964
H 1.898 1.714 0.656
H -0.908 -1.427 0.277
C -1.246 2.201 1.807
H -1.597 2.533 2.780
C 0.785 0.636 -0.766
C -0.165 -2.207 0.172
C -0.089 -3.196 1.060
C 0.131 2.893 0.038
C 0.028 -1.896 -2.325
H -2.100 2.104 1.129
H 0.676 3.782 -0.275
H -0.757 -3.240 1.907
H 1.392 -2.973 -1.087
S 1.914 -0.699 -0.905
H -0.768 1.224 1.910
H 0.641 -2.106 -3.216
C 0.737 -2.104 -1.008
O -0.341 3.179 1.340
C 1.028 1.694 0.009
H -0.097 0.596 -1.398

Rotational constants (GHz): 1.307, 0.497, 0.461

**C=C[C@@H](C=O)S/C=C\COC, C8H12O2S**

23
C=C[C@@H](C=O)S/C=C\COC
C -1.257 1.869 -0.163
H 2.481 -0.129 0.232
C 1.869 -2.350 -0.854
H 3.124 -0.835 1.723
H -0.867 0.017 1.917
O -2.920 1.393 1.503
H 0.793 -2.319 -0.664
H 2.117 -1.567 -1.577
H 0.732 -1.749 2.190
H -1.115 2.787 -0.736
H 2.133 -3.319 -1.267
C -2.118 2.169 1.042
C 0.096 0.075 1.423
C 2.360 -0.945 0.953
C -1.756 0.760 -1.022
H -2.246 0.045 -2.939
C 0.997 -0.901 1.569
H -1.630 1.784 -2.861
O 2.614 -2.191 0.335
S 0.412 1.556 0.533
H -1.916 3.141 1.522
C -1.884 0.869 -2.343
H -2.020 -0.158 -0.515

Rotational constants (GHz): 1.464, 0.522, 0.453

**C=C[C@@H](C=O)S/C=C/OC, C7H10O2S**

20
C=C[C@@H](C=O)S/C=C/OC
H -3.356 1.410 -1.270
H 3.443 0.561 1.078
H -1.022 0.706 -1.092
H 2.708 1.165 -0.428
C -0.429 -2.020 -1.186
H -3.910 -0.232 -0.632
S -0.589 -1.251 1.336
C 0.809 -0.259 0.972
C -3.097 0.426 -0.908
C 2.991 1.426 0.593
O 0.283 -1.468 -1.989
H 1.618 -0.699 0.408
O 1.860 1.874 1.326
H 0.023 1.415 1.998
H -0.343 -3.102 -0.991
C 0.851 0.996 1.443
C -1.422 -1.300 -0.308
H 3.691 2.253 0.584
C -1.826 0.042 -0.805
H -2.285 -1.943 -0.130

Rotational constants (GHz): 1.525, 0.673, 0.641

**C=C[C@@H](C=O)S/C=C\OC, C7H10O2S**

20
C=C[C@@H](C=O)S/C=C\OC
O 2.395 -2.017 -0.132
H 1.936 0.400 -0.835
H -4.274 -0.169 -1.665
C 3.176 2.294 0.513
H 3.279 2.400 -0.559
H 2.363 1.220 2.121
O -2.845 -0.166 -0.161
S -0.027 0.399 0.586
H 2.186 -1.291 1.739
C 2.163 -1.125 0.648
C 1.760 0.267 0.231
H 3.672 3.022 1.138
H -2.305 -1.744 -1.414
C -4.177 -0.380 -0.599
H 0.085 -1.509 -0.961
C -0.626 -0.833 -0.508
H -4.490 -1.405 -0.399
C -1.930 -0.973 -0.752
C 2.462 1.305 1.045
H -4.802 0.305 -0.036

Rotational constants (GHz): 2.183, 0.536, 0.451

**C=C[C@@H](C=O)S/C=C/OC(F)(F)F, C7H7F3O2S**

20
C=C[C@@H](C=O)S/C=C/OC(F)(F)F
H 1.843 -1.037 -0.660
F 0.785 -2.831 -2.274
F 2.565 -3.366 -1.207
H -0.211 -1.060 1.645
C -0.968 2.612 -1.438
H -0.129 2.964 1.019
C -1.351 1.519 2.015
C 0.540 -0.652 0.981
C 1.103 -1.401 0.038
O 0.769 -2.738 -0.052
H -1.085 1.943 2.997
H -1.428 0.717 -0.654
C 1.233 -3.380 -1.146
H -0.540 3.592 -1.271
C -0.437 1.926 0.883
C -0.991 1.690 -0.478
F 0.824 -4.628 -1.086
H -1.376 2.409 -2.417
S 1.112 0.988 1.212
O -2.258 0.734 1.892

Rotational constants (GHz): 1.241, 0.299, 0.290

**C=C[C@@H](C=O)S/C=C/P(C)C, C8H13OPS**

24
C=C[C@@H](C=O)S/C=C/P(C)C
H -1.084 1.210 1.289
C 1.189 0.392 -2.734
H -1.184 -1.215 4.496
C -0.545 -1.424 -3.001
H -2.178 -1.494 3.064
C 0.921 0.623 3.366
H -1.921 0.161 3.653
C 1.818 1.272 -3.510
H -0.685 0.564 -3.759
H 1.807 0.920 2.809
H 1.301 1.790 -4.308
C -1.457 -0.817 3.519
H -1.556 -1.667 -3.366
H 1.240 0.253 4.340
O 0.226 -2.286 -2.658
P 0.050 -0.725 2.468
H 0.281 1.494 3.513
S -1.296 0.641 -1.506
C -0.253 0.055 -2.895
H -0.085 -1.162 -0.393
C -0.554 -0.210 -0.166
C -0.618 0.247 1.090
H 1.719 -0.125 -1.944
H 2.863 1.500 -3.365

Rotational constants (GHz): 1.395, 0.361, 0.344